A relaxed molecule, computed positions (Å). Atoms in the order of the SMILES, hydrogens last

atom	x (Å)	y (Å)	z (Å)
C1	0.676	3.471	0.067
C2	1.594	2.848	1.087
O3	2.236	3.510	1.869
C4	1.685	1.332	1.090
C5	0.384	0.684	1.362
C6	-0.885	0.722	1.617
C7	-0.310	-0.653	1.394
C8	-0.567	-1.400	0.129
C9	-0.526	-2.793	0.123
C10	-0.753	-3.518	-1.042
C11	-1.022	-2.824	-2.206
F12	-1.245	-3.513	-3.339
C13	-1.071	-1.442	-2.244
C14	-0.842	-0.737	-1.069
H15	0.946	3.129	-0.934
H16	0.742	4.552	0.124
H17	-0.349	3.149	0.249
H18	2.041	0.989	0.114
H19	2.419	1.031	1.836
H20	-1.790	1.274	1.788
H21	-0.152	-1.297	2.256
H22	-0.313	-3.322	1.043
H23	-0.726	-4.597	-1.056
H24	-1.288	-0.939	-3.175
H25	-0.884	0.344	-1.083

Bonds of each atom but hydrogen, with their lengths:
C1: C2 1.507, H15 1.092, H16 1.085, H17 1.090
C2: C1 1.507, O3 1.209, C4 1.519
O3: C2 1.209
C4: C2 1.519, C5 1.479, H18 1.094, H19 1.089
C5: C4 1.479, C6 1.295, C7 1.507
C6: C5 1.295, C7 1.507, H20 1.074
C7: C5 1.507, C6 1.507, C8 1.491, H21 1.088
C8: C7 1.491, C9 1.394, C14 1.397
C9: C8 1.394, C10 1.391, H22 1.082
C10: C9 1.391, C11 1.382, H23 1.079
C11: C10 1.382, F12 1.345, C13 1.383
F12: C11 1.345
C13: C11 1.383, C14 1.389, H24 1.080
C14: C8 1.397, C13 1.389, H25 1.082

Double bonds: C2=O3, C5=C6
Aromatic bonds: C8:C9, C8:C14, C9:C10, C10:C11, C11:C13, C13:C14

SMILES: CC(=O)CC1=C[C@H]1c1ccc(F)cc1